**Computed effects of one substituent (isolated molecules, 298.15 K, ±2 kJ/mol)**

Bond dissociation enthalpy

substituent: molecule, product, bond dissociation enthalpy (kJ/mol)
isopropyl: CC(C)C(N)C(=O)NCC(F)(F)F, CC(C)C([NH])C(=O)NCC(F)(F)F + [H], 421.6
amino: NC(N)C(=O)NCC(F)(F)F, [NH]C(N)C(=O)NCC(F)(F)F + [H], 422.3
methoxy: COC(N)C(=O)NCC(F)(F)F, COC([NH])C(=O)NCC(F)(F)F + [H], 421.0
formyl: NC(C=O)C(=O)NCC(F)(F)F, [NH]C(C=O)C(=O)NCC(F)(F)F + [H], 428.7
acetamido: CC(=O)NC(N)C(=O)NCC(F)(F)F, CC(=O)NC([NH])C(=O)NCC(F)(F)F + [H], 431.3
ethyl: CCC(N)C(=O)NCC(F)(F)F, CCC([NH])C(=O)NCC(F)(F)F + [H], 419.3
vinyl: C=CC(N)C(=O)NCC(F)(F)F, C=CC([NH])C(=O)NCC(F)(F)F + [H], 424.6
methoxycarbonyl: COC(=O)C(N)C(=O)NCC(F)(F)F, COC(=O)C([NH])C(=O)NCC(F)(F)F + [H], 428.9
mercapto: NC(S)C(=O)NCC(F)(F)F, [NH]C(S)C(=O)NCC(F)(F)F + [H], 427.8
H: NCC(=O)NCC(F)(F)F, [NH]CC(=O)NCC(F)(F)F + [H], 418.9
methyl: CC(N)C(=O)NCC(F)(F)F, CC([NH])C(=O)NCC(F)(F)F + [H], 421.4
carboxy: NC(C(=O)O)C(=O)NCC(F)(F)F, [NH]C(C(=O)O)C(=O)NCC(F)(F)F + [H], 426.1
methylsulfonyl: CS(=O)(=O)C(N)C(=O)NCC(F)(F)F, CS(=O)(=O)C([NH])C(=O)NCC(F)(F)F + [H], 432.3
acetyl: CC(=O)C(N)C(=O)NCC(F)(F)F, CC(=O)C([NH])C(=O)NCC(F)(F)F + [H], 428.8
benzyl: NC(Cc1ccccc1)C(=O)NCC(F)(F)F, [NH]C(Cc1ccccc1)C(=O)NCC(F)(F)F + [H], 426.0
bromo: NC(Br)C(=O)NCC(F)(F)F, [NH]C(Br)C(=O)NCC(F)(F)F + [H], 432.9
cyclopropyl: NC(C(=O)NCC(F)(F)F)C1CC1, [NH]C(C(=O)NCC(F)(F)F)C1CC1 + [H], 423.6
4-fluorophenyl: NC(C(=O)NCC(F)(F)F)c1ccc(F)cc1, [NH]C(C(=O)NCC(F)(F)F)c1ccc(F)cc1 + [H], 422.7
ethynyl: C#CC(N)C(=O)NCC(F)(F)F, C#CC([NH])C(=O)NCC(F)(F)F + [H], 425.6
hydroxy: NC(O)C(=O)NCC(F)(F)F, [NH]C(O)C(=O)NCC(F)(F)F + [H], 429.8
hydroxymethyl: NC(CO)C(=O)NCC(F)(F)F, [NH]C(CO)C(=O)NCC(F)(F)F + [H], 425.7
tert-butyl: CC(C)(C)C(N)C(=O)NCC(F)(F)F, CC(C)(C)C([NH])C(=O)NCC(F)(F)F + [H], 418.1
chloro: NC(Cl)C(=O)NCC(F)(F)F, [NH]C(Cl)C(=O)NCC(F)(F)F + [H], 436.4
trifluoromethyl: NC(C(=O)NCC(F)(F)F)C(F)(F)F, [NH]C(C(=O)NCC(F)(F)F)C(F)(F)F + [H], 431.0
phenyl: NC(C(=O)NCC(F)(F)F)c1ccccc1, [NH]C(C(=O)NCC(F)(F)F)c1ccccc1 + [H], 422.6
methylthio: CSC(N)C(=O)NCC(F)(F)F, CSC([NH])C(=O)NCC(F)(F)F + [H], 417.7
fluoro: NC(F)C(=O)NCC(F)(F)F, [NH]C(F)C(=O)NCC(F)(F)F + [H], 428.0
carbamoyl: NC(=O)C(N)C(=O)NCC(F)(F)F, [NH]C(C(N)=O)C(=O)NCC(F)(F)F + [H], 425.7
carboxymethyl: NC(CC(=O)O)C(=O)NCC(F)(F)F, [NH]C(CC(=O)O)C(=O)NCC(F)(F)F + [H], 424.6
nitro: NC(C(=O)NCC(F)(F)F)[N+](=O)[O-], [NH]C(C(=O)NCC(F)(F)F)[N+](=O)[O-] + [H], 439.9
aminomethyl: NCC(N)C(=O)NCC(F)(F)F, [NH]C(CN)C(=O)NCC(F)(F)F + [H], 426.3
cyano: N#CC(N)C(=O)NCC(F)(F)F, N#CC([NH])C(=O)NCC(F)(F)F + [H], 430.0
dimethylamino: CN(C)C(N)C(=O)NCC(F)(F)F, CN(C)C([NH])C(=O)NCC(F)(F)F + [H], 428.8
acetoxy: CC(=O)OC(N)C(=O)NCC(F)(F)F, CC(=O)OC([NH])C(=O)NCC(F)(F)F + [H], 436.1

Hydration of the carbonyl group with O

substituent: molecule, product, reaction enthalpy (kJ/mol)
dihydroxyboryl: CSC(=O)C(=O)B(O)O, CSC(=O)C(O)(O)B(O)O, -23.6
ethyl: CCC(=O)C(=O)SC, CCC(O)(O)C(=O)SC, -29.1
carboxy: CSC(=O)C(=O)C(=O)O, CSC(=O)C(O)(O)C(=O)O, -61.1
H: CSC(=O)C=O, CSC(=O)C(O)O, -50.1
4-cyanophenyl: CSC(=O)C(=O)c1ccc(C#N)cc1, CSC(=O)C(O)(O)c1ccc(C#N)cc1, -30.7
propynyl: CC#CC(=O)C(=O)SC, CC#CC(O)(O)C(=O)SC, -20.9

Proton affinity

substituent: molecule, product, proton affinity (kJ/mol)
isopropyl: CC(C)COCC=O, CC(C)C[OH+]CC=O, 827.2
2-thienyl: O=CCOCc1cccs1, O=CC[OH+]Cc1cccs1, 833.4
hydroxymethyl: O=CCOCCO, O=CC[OH+]CCO, 831.9
ethynyl: C#CCOCC=O, C#CC[OH+]CC=O, 806.2
ethyl: CCCOCC=O, CCC[OH+]CC=O, 826.6
benzyl: O=CCOCCc1ccccc1, O=CC[OH+]CCc1ccccc1, 844.9
methoxycarbonyl: COC(=O)COCC=O, COC(=O)C[OH+]CC=O, 820.1
methylsulfonyl: CS(=O)(=O)COCC=O, CS(=O)(=O)C[OH+]CC=O, 774.6
silyl: O=CCOC[SiH3], O=CC[OH+]C[SiH3], 813.2
dimethylphosphino: CP(C)COCC=O, CP(C)C[OH+]CC=O, 828.2
acetyl: CC(=O)COCC=O, CC(=O)C[OH+]CC=O, 826.3
tert-butyl: CC(C)(C)COCC=O, CC(C)(C)C[OH+]CC=O, 832.3
methoxy: COCOCC=O, COC[OH+]CC=O, 813.1
propargyl: C#CCCOCC=O, C#CCC[OH+]CC=O, 824.6
bromo: O=CCOCBr, O=CC[OH+]CBr, 771.6
methyl: CCOCC=O, CC[OH+]CC=O, 820.0
carboxy: O=CCOCC(=O)O, O=CC[OH+]CC(=O)O, 804.2
methylthio: CSCOCC=O, CSC[OH+]CC=O, 814.9
chloro: O=CCOCCl, O=CC[OH+]CCl, 771.8
trifluoromethyl: O=CCOCC(F)(F)F, O=CC[OH+]CC(F)(F)F, 766.1
cyclopropyl: O=CCOCC1CC1, O=CC[OH+]CC1CC1, 836.7
acetoxy: CC(=O)OCOCC=O, CC(=O)OC[OH+]CC=O, 808.5
fluoro: O=CCOCF, O=CC[OH+]CF, 768.0
formyl: O=CCOCC=O, O=CC[OH+]CC=O, 802.4
phenyl: O=CCOCc1ccccc1, O=CC[OH+]Cc1ccccc1, 839.2
hydroxy: O=CCOCO, O=CC[OH+]CO, 803.1
vinyl: C=CCOCC=O, C=CC[OH+]CC=O, 823.4
cyano: N#CCOCC=O, N#CC[OH+]CC=O, 751.4
H: COCC=O, C[OH+]CC=O, 803.7
mercapto: O=CCOCS, O=CC[OH+]CS, 799.5